# Calculated vibrations of C(=C\[C@@H]1C[C@@H]1C1CCC1)/c1ccccc1, C15H18 (gas phase, harmonic)

Vibrational wavenumbers, cm⁻¹: 17, 28, 55, 67, 105, 132, 160, 214, 222, 282, 337, 385, 405, 409, 480, 489, 563, 624, 628, 638, 703, 754, 761, 789, 814, 841, 852, 857, 869, 907, 926, 928, 937, 959, 962, 986, 989, 1004, 1012, 1017, 1039, 1050, 1061, 1069, 1100, 1120, 1125, 1136, 1172, 1200, 1201, 1204, 1227, 1235, 1255, 1259, 1261, 1275, 1289, 1303, 1322, 1337, 1344, 1364, 1409, 1449, 1482, 1484, 1490, 1499, 1518, 1533, 1626, 1650, 1703, 3049, 3051, 3062, 3067, 3109, 3112, 3130, 3136, 3141, 3142, 3150, 3152, 3172, 3180, 3189, 3197, 3208, 3231
Zero-point energy: 755.9 kJ/mol
Entropy at 298.15 K (vibrations below 60 cm^-1 counted as 60): 493.1 J/(mol K)
Rotational constants (GHz): 1.107, 0.277, 0.249